Conformers, computed (isolated molecules, atoms numbered as in the SMILES, hydrogens last, ±0.1 kcal/mol)

C[C@H](OC(F)(F)F)OS(C)(=O)=O

conformer: shape | energy above the lowest (kcal/mol)
1: C1-C2-O3-C4 107°; C2-O3-C4-F5 -175°; C1-C2-O8-S9 -155°; C2-O8-S9-C10 -90° | 0.00
2: C1-C2-O3-C4 156°; C2-O3-C4-F5 65°; C1-C2-O8-S9 -119°; C2-O8-S9-C10 -133° | 0.47
3: C1-C2-O3-C4 144°; C2-O3-C4-F5 177°; C1-C2-O8-S9 64°; C2-O8-S9-C10 89° | 2.05
4: C1-C2-O3-C4 118°; C2-O3-C4-F5 -61°; C1-C2-O8-S9 -157°; C2-O8-S9-C10 157° | 2.21
5: C1-C2-O3-C4 168°; C2-O3-C4-F5 -47°; C1-C2-O8-S9 45°; C2-O8-S9-C10 152° | 2.69

C[C@H](OS(C)(=O)=O)C(C)(C)C

1: C1-C2-O3-S4 100°; C2-O3-S4-C5 -178°; C1-C2-C8-C9 60° | 0.00
2: C1-C2-O3-S4 90°; C2-O3-S4-C5 87°; C1-C2-C8-C9 62° | 0.20
3: C1-C2-O3-S4 114°; C2-O3-S4-C5 -89°; C1-C2-C8-C9 178° | 0.48
4: C1-C2-O3-S4 77°; C2-O3-S4-C5 146°; C1-C2-C8-C9 -62° | 0.48

C[C@H](OS(C)(=O)=O)[C@H]1CO1

1: C1-C2-O3-S4 113°; C2-O3-S4-C5 83°; C1-C2-C8-C9 99° | 0.00
2: C1-C2-O3-S4 116°; C2-O3-S4-C5 87°; C1-C2-C8-C9 99° | 0.01
3: C1-C2-O3-S4 168°; C2-O3-S4-C5 -155°; C1-C2-C8-C9 -144° | 0.23
4: C1-C2-O3-S4 128°; C2-O3-S4-C5 179°; C1-C2-C8-C9 -146° | 0.85
5: C1-C2-O3-S4 135°; C2-O3-S4-C5 175°; C1-C2-C8-C9 -34° | 1.69

C[C@H](OS(C)(=O)=O)[S@](C)=O

1: C1-C2-O3-S4 121°; C2-O3-S4-C5 95°; C1-C2-S8-C9 -66° | 0.00
2: C1-C2-O3-S4 109°; C2-O3-S4-C5 -177°; C1-C2-S8-C9 170° | 1.11
3: C1-C2-O3-S4 95°; C2-O3-S4-C5 172°; C1-C2-S8-C9 61° | 2.64
4: C1-C2-O3-S4 -67°; C2-O3-S4-C5 -120°; C1-C2-S8-C9 -86° | 3.23

C[C@H](OS(C)(=O)=O)[S@@](C)=O

1: C1-C2-O3-S4 120°; C2-O3-S4-C5 95°; C1-C2-S8-C9 68° | 0.00
2: C1-C2-O3-S4 107°; C2-O3-S4-C5 -171°; C1-C2-S8-C9 -167° | 1.82
3: C1-C2-O3-S4 165°; C2-O3-S4-C5 111°; C1-C2-S8-C9 -90° | 2.37

C[C@H](OS(C)(=O)=O)c1ccc(N)cc1

1: C1-C2-O3-S4 160°; C2-O3-S4-C5 90°; C1-C2-C8-C9 55°; C10-C11-N12-H24 -26° | 0.00
2: C1-C2-O3-S4 162°; C2-O3-S4-C5 92°; C1-C2-C8-C9 -129°; C10-C11-N12-H24 -157° | 0.06
3: C1-C2-O3-S4 106°; C2-O3-S4-C5 -179°; C1-C2-C8-C9 -164°; C10-C11-N12-H24 -26° | 2.21
4: C1-C2-O3-S4 170°; C2-O3-S4-C5 -151°; C1-C2-C8-C9 -121°; C10-C11-N12-H24 -26° | 2.31
5: C1-C2-O3-S4 72°; C2-O3-S4-C5 149°; C1-C2-C8-C9 -120°; C10-C11-N12-H24 156° | 2.37